# Calculated conformers (gas phase, atoms numbered as in the SMILES, hydrogens last, machine-learned potential, ±0.4 kJ/mol)

## C[C@H](Br)CCF

| conformer | shape | ΔE (kJ/mol) |
| --- | --- | --- |
| 1 | C1-C2-C4-C5 -172°; C2-C4-C5-F6 62° | 0.00 |
| 2 | C1-C2-C4-C5 -175°; C2-C4-C5-F6 176° | 4.60 |
| 3 | C1-C2-C4-C5 -62°; C2-C4-C5-F6 -57° | 4.62 |
| 4 | C1-C2-C4-C5 56°; C2-C4-C5-F6 -74° | 5.41 |
| 5 | C1-C2-C4-C5 -65°; C2-C4-C5-F6 -175° | 9.89 |

14
C[C@H](Br)CCF conformer 1, 0.00 kJ/mol
C -0.639 1.574 0.951
C -0.029 0.725 -0.141
Br -1.021 1.040 -1.808
C -0.044 -0.756 0.185
C 0.716 -1.609 -0.798
F 2.057 -1.237 -0.785
H -1.665 1.267 1.147
H -0.059 1.452 1.868
H -0.639 2.625 0.677
H 0.981 1.049 -0.376
H -1.076 -1.110 0.245
H 0.406 -0.882 1.174
H 0.666 -2.662 -0.525
H 0.348 -1.475 -1.814

14
C[C@H](Br)CCF conformer 2, 4.60 kJ/mol
C 0.493 -0.537 -1.819
C 0.656 -0.075 -0.388
Br 1.781 -1.377 0.563
C -0.668 0.085 0.332
C -0.536 0.657 1.723
F -1.804 0.849 2.254
H -0.041 -1.484 -1.855
H -0.078 0.207 -2.377
H 1.460 -0.666 -2.300
H 1.235 0.845 -0.342
H -1.181 -0.876 0.378
H -1.287 0.763 -0.262
H 0.004 -0.017 2.385
H -0.034 1.625 1.709

14
C[C@H](Br)CCF conformer 3, 4.62 kJ/mol
C -0.385 -1.381 0.760
C 0.473 -0.136 0.812
Br 0.550 0.504 2.664
C -0.024 1.008 -0.055
C -0.051 0.660 -1.525
F 1.218 0.276 -1.943
H -1.415 -1.151 1.031
H -0.371 -1.800 -0.246
H -0.009 -2.136 1.445
H 1.507 -0.368 0.571
H 0.614 1.879 0.094
H -1.035 1.286 0.251
H -0.727 -0.166 -1.741
H -0.346 1.524 -2.119

14
C[C@H](Br)CCF conformer 4, 5.41 kJ/mol
C 1.276 0.680 0.767
C -0.130 0.167 0.992
Br -0.037 -1.610 1.832
C -1.005 0.094 -0.250
C -0.462 -0.727 -1.395
F 0.570 -0.043 -2.033
H 1.833 0.026 0.101
H 1.227 1.667 0.305
H 1.808 0.758 1.712
H -0.636 0.764 1.746
H -1.164 1.115 -0.609
H -1.980 -0.308 0.027
H -0.065 -1.682 -1.054
H -1.237 -0.903 -2.140

## C[C@H](Br)CCO

| conformer | shape | ΔE (kJ/mol) |
| --- | --- | --- |
| 1 | C1-C2-C4-C5 -173°; C2-C4-C5-O6 61°; C4-C5-O6-H15 -171° | 0.00 |
| 2 | C1-C2-C4-C5 177°; C2-C4-C5-O6 51°; C4-C5-O6-H15 -85° | 0.63 |
| 3 | C1-C2-C4-C5 -60°; C2-C4-C5-O6 -56°; C4-C5-O6-H15 -175° | 4.64 |
| 4 | C1-C2-C4-C5 -176°; C2-C4-C5-O6 173°; C4-C5-O6-H15 172° | 5.15 |
| 5 | C1-C2-C4-C5 -64°; C2-C4-C5-O6 -56°; C4-C5-O6-H15 -67° | 5.62 |

15
C[C@H](Br)CCO conformer 1, 0.00 kJ/mol
C -0.868 0.195 -1.943
C -0.484 -0.376 -0.597
Br -2.105 -1.067 0.277
C 0.186 0.645 0.302
C 0.727 0.074 1.592
O 1.710 -0.896 1.249
H 0.034 0.527 -2.460
H -1.370 -0.546 -2.560
H -1.531 1.051 -1.820
H 0.145 -1.255 -0.700
H 1.021 1.070 -0.262
H -0.512 1.454 0.522
H -0.081 -0.381 2.168
H 1.170 0.876 2.188
H 1.958 -1.372 2.042

15
C[C@H](Br)CCO conformer 2, 0.63 kJ/mol
C 0.583 0.240 -1.995
C -0.007 -0.309 -0.716
Br -1.943 -0.572 -0.974
C 0.248 0.581 0.483
C -0.393 0.109 1.778
O -0.100 -1.252 2.060
H 0.161 1.217 -2.223
H 0.394 -0.424 -2.835
H 1.662 0.349 -1.872
H 0.355 -1.314 -0.519
H -0.089 1.597 0.265
H 1.333 0.612 0.613
H 0.004 0.689 2.609
H -1.471 0.267 1.741
H -0.738 -1.791 1.587

15
C[C@H](Br)CCO conformer 3, 4.64 kJ/mol
C 1.143 -0.445 1.217
C 0.901 -0.538 -0.273
Br 2.632 -0.511 -1.199
C 0.049 0.584 -0.841
C -1.332 0.635 -0.219
O -1.936 -0.641 -0.391
H 1.573 0.521 1.480
H 1.822 -1.227 1.548
H 0.198 -0.568 1.748
H 0.478 -1.501 -0.538
H -0.051 0.447 -1.918
H 0.547 1.541 -0.674
H -1.267 0.888 0.843
H -1.918 1.413 -0.715
H -2.838 -0.598 -0.070

15
C[C@H](Br)CCO conformer 4, 5.15 kJ/mol
C -2.016 -0.404 -0.787
C -0.695 0.315 -0.630
Br 0.191 0.380 -2.387
C 0.215 -0.338 0.387
C 1.502 0.414 0.643
O 2.150 -0.226 1.734
H -2.542 -0.399 0.169
H -1.853 -1.439 -1.085
H -2.641 0.078 -1.533
H -0.850 1.365 -0.389
H 0.442 -1.360 0.081
H -0.336 -0.396 1.330
H 2.131 0.401 -0.248
H 1.277 1.458 0.887
H 3.025 0.151 1.829

## C[C@H](Br)CF

| conformer | shape | ΔE (kJ/mol) |
| --- | --- | --- |
| 1 | C1-C2-C4-F5 -62° | 0.00 |
| 2 | C1-C2-C4-F5 54° | 5.81 |

11
C[C@H](Br)CF conformer 1, 0.00 kJ/mol
C -0.440 0.530 1.100
C 0.103 -0.534 0.177
Br 1.900 -1.058 0.730
C 0.225 -0.077 -1.259
F -1.044 0.232 -1.729
H -1.439 0.813 0.770
H 0.198 1.412 1.081
H -0.497 0.165 2.122
H -0.484 -1.447 0.227
H 0.839 0.821 -1.326
H 0.640 -0.858 -1.891

11
C[C@H](Br)CF conformer 2, 5.81 kJ/mol
C 0.757 -0.421 -0.963
C 0.200 -0.312 0.439
Br -0.698 -1.979 0.925
C -0.755 0.842 0.614
F -1.771 0.784 -0.319
H 1.288 0.498 -1.214
H -0.047 -0.565 -1.679
H 1.449 -1.256 -1.037
H 0.993 -0.209 1.177
H -1.203 0.841 1.605
H -0.213 1.777 0.453

## C[C@H](Br)[S@](C)=O

| conformer | shape | ΔE (kJ/mol) |
| --- | --- | --- |
| 1 | C1-C2-S4-C5 56° | 0.00 |
| 2 | C1-C2-S4-C5 177° | 3.38 |
| 3 | C1-C2-S4-C5 -64° | 12.01 |

13
C[C@H](Br)[S@](C)=O conformer 1, 0.00 kJ/mol
C -1.096 -0.876 -0.545
C -0.112 0.106 -1.130
Br 1.447 -0.762 -1.894
S 0.455 1.397 0.033
C 1.081 0.333 1.338
O -0.794 2.001 0.554
H -1.870 -0.317 -0.018
H -1.556 -1.457 -1.341
H -0.610 -1.561 0.144
H -0.550 0.684 -1.941
H 1.521 1.000 2.075
H 1.837 -0.342 0.944
H 0.247 -0.205 1.780

13
C[C@H](Br)[S@](C)=O conformer 2, 3.38 kJ/mol
C 0.710 -1.713 0.763
C 0.600 -0.460 -0.079
Br 1.894 0.857 0.526
S -1.118 0.135 0.019
C -0.942 1.619 -0.965
O -1.382 0.554 1.409
H 0.014 -2.466 0.393
H 1.721 -2.110 0.716
H 0.463 -1.484 1.798
H 0.811 -0.640 -1.132
H -0.264 2.300 -0.456
H -0.572 1.357 -1.955
H -1.936 2.052 -1.039

13
C[C@H](Br)[S@](C)=O conformer 3, 12.01 kJ/mol
C 0.279 -1.467 0.578
C -0.290 -0.739 -0.619
Br -0.048 -1.796 -2.227
S 0.534 0.854 -0.956
C 0.035 1.649 0.581
O -0.242 1.525 -2.018
H 0.020 -0.951 1.501
H -0.129 -2.474 0.624
H 1.363 -1.541 0.502
H -1.357 -0.538 -0.551
H 0.333 2.689 0.472
H 0.549 1.205 1.430
H -1.047 1.584 0.683

## C[C@H](Br)[S@@](C)=O

| conformer | shape | ΔE (kJ/mol) |
| --- | --- | --- |
| 1 | C1-C2-S4-C5 -168° | 0.00 |
| 2 | C1-C2-S4-C5 69° | 8.68 |
| 3 | C1-C2-S4-C5 -75° | 11.53 |

13
C[C@H](Br)[S@@](C)=O conformer 1, 0.00 kJ/mol
C 1.730 -0.960 -0.183
C 0.608 -0.134 0.398
Br 0.220 -0.664 2.226
S -0.896 -0.382 -0.604
C -1.855 0.967 0.092
O -0.513 0.052 -1.969
H 1.478 -2.019 -0.161
H 2.643 -0.804 0.387
H 1.891 -0.655 -1.216
H 0.834 0.930 0.416
H -2.790 0.985 -0.462
H -2.043 0.791 1.148
H -1.307 1.893 -0.072

13
C[C@H](Br)[S@@](C)=O conformer 2, 8.68 kJ/mol
C 1.285 -0.486 0.962
C -0.038 0.247 1.022
Br -1.506 -0.953 1.432
S -0.345 1.252 -0.466
C -0.595 -0.067 -1.654
O -1.648 1.922 -0.298
H 1.263 -1.284 0.223
H 1.506 -0.928 1.931
H 2.082 0.214 0.708
H -0.056 0.986 1.820
H 0.292 -0.694 -1.718
H -0.769 0.428 -2.605
H -1.470 -0.639 -1.356

13
C[C@H](Br)[S@@](C)=O conformer 3, 11.53 kJ/mol
C 0.365 0.835 -1.240
C 0.734 -0.470 -0.578
Br 1.224 -1.790 -1.919
S -0.658 -1.198 0.367
C -0.547 -0.053 1.753
O -1.899 -0.861 -0.360
H -0.546 0.706 -1.819
H 1.170 1.158 -1.895
H 0.196 1.608 -0.490
H 1.588 -0.401 0.093
H -1.350 -0.328 2.433
H 0.415 -0.174 2.249
H -0.692 0.967 1.407

## CC(C)(C)[C@H](Br)CC#N

| conformer | shape | ΔE (kJ/mol) |
| --- | --- | --- |
| 1 | C1-C2-C5-Br6 66°; C2-C5-C7-C8 -169° | 0.00 |
| 2 | C1-C2-C5-Br6 -62°; C2-C5-C7-C8 -81° | 1.93 |